Electron affinities of radicals, computed (gas phase, 298.15 K, ±0.5 kcal/mol)

| radical | anion | electron affinity (kcal/mol) |
| --- | --- | --- |
| C=CCOCC=CC[O] | C=CCOCC=CC[O-] | 48.7 |
| C=C(C)C([O])(C#N)CCC | C=C(C)C([O-])(C#N)CCC | 68.7 |
| CS[CH]C(=O)N(C)CC=O | CS[CH-]C(=O)N(C)CC=O | 44.1 |
| CSCC(=O)N(C)[CH]C=O | CSCC(=O)N(C)[CH-]C=O | 50.9 |
| [NH]CC(O)C=CC(=O)c1cccs1 | [NH-]CC(O)C=CC(=O)c1cccs1 | 44.1 |
| NCC([O])C=CC(=O)c1cccs1 | NCC([O-])C=CC(=O)c1cccs1 | 63.8 |